## Computed conformers (gas phase, atoms numbered as in the SMILES, hydrogens last, from a machine-learned potential, ±0.1 kcal/mol)

### COc1c(C(C)=O)cccc1C1CC1

{"conformer": "1", "shape": "C1-O2-C3-C4 93°; C3-C4-C5-C6 26°; C10-C11-C12-C13 27°", "energy_above_the_lowest_kcal_per_mol": 0.00}
{"conformer": "2", "shape": "C1-O2-C3-C4 99°; C3-C4-C5-C6 136°; C10-C11-C12-C13 -44°", "energy_above_the_lowest_kcal_per_mol": 1.07}
{"conformer": "3", "shape": "C1-O2-C3-C4 -97°; C3-C4-C5-C6 -25°; C10-C11-C12-C13 -50°", "energy_above_the_lowest_kcal_per_mol": 1.16}

### COc1ccc2c(c1[C@H](O)[C@@H]1C[C@](Br)(B(O)O)C1)CC[C@H](S)C2

{"conformer": "1", "shape": "C1-O2-C3-C4 -7°; C7-C8-C9-O10 50°; C8-C9-O10-H30 65°; C8-C9-C11-C12 -60°; C12-C13-B15-O16 -24°", "energy_above_the_lowest_kcal_per_mol": 0.00}
{"conformer": "2", "shape": "C1-O2-C3-C4 -2°; C7-C8-C9-O10 45°; C8-C9-O10-H30 71°; C8-C9-C11-C12 -69°; C12-C13-B15-O16 -65°", "energy_above_the_lowest_kcal_per_mol": 1.49}
{"conformer": "3", "shape": "C1-O2-C3-C4 -3°; C7-C8-C9-O10 -125°; C8-C9-O10-H30 -56°; C8-C9-C11-C12 -66°; C12-C13-B15-O16 31°", "energy_above_the_lowest_kcal_per_mol": 4.42}
{"conformer": "4", "shape": "C1-O2-C3-C4 -2°; C7-C8-C9-O10 40°; C8-C9-O10-H30 -87°; C8-C9-C11-C12 34°; C12-C13-B15-O16 -152°", "energy_above_the_lowest_kcal_per_mol": 5.88}
{"conformer": "5", "shape": "C1-O2-C3-C4 0°; C7-C8-C9-O10 33°; C8-C9-O10-H30 70°; C8-C9-C11-C12 -170°; C12-C13-B15-O16 -143°", "energy_above_the_lowest_kcal_per_mol": 6.82}